Effects of one substituent (calculated, gas phase, 298.15 K, ±2 kJ/mol)

Addition of bromine to the C=C bond with BrBr

| substituent | molecule | product | reaction enthalpy (kJ/mol) |
| --- | --- | --- | --- |
| H | CC(=O)C1=CCCC1 | CC(=O)C1(Br)CCCC1Br | -102.6 |
| phenyl | CC(=O)C1=CCCC1c1ccccc1 | CC(=O)C1(Br)C(Br)CCC1c1ccccc1 | -97.1 |
| 4-chlorophenyl | CC(=O)C1=CCCC1c1ccc(Cl)cc1 | CC(=O)C1(Br)C(Br)CCC1c1ccc(Cl)cc1 | -95.6 |
| carbamoyl | CC(=O)C1=CCCC1C(N)=O | CC(=O)C1(Br)C(Br)CCC1C(N)=O | -94.4 |
| acetamido | CC(=O)NC1CCC=C1C(C)=O | CC(=O)NC1CCC(Br)C1(Br)C(C)=O | -91.3 |
| chloro | CC(=O)C1=CCCC1Cl | CC(=O)C1(Br)C(Cl)CCC1Br | -85.2 |
| bromo | CC(=O)C1=CCCC1Br | CC(=O)C1(Br)C(Br)CCC1Br | -83.6 |

Bond dissociation enthalpy

| substituent | molecule | product | bond dissociation enthalpy (kJ/mol) |
| --- | --- | --- | --- |
| bromo | CSC(C)CBr | CS[C](C)CBr + [H] | 367.1 |
| tert-butyl | CSC(C)CC(C)(C)C | CS[C](C)CC(C)(C)C + [H] | 377.6 |
| dimethylamino | CSC(C)CN(C)C | CS[C](C)CN(C)C + [H] | 380.0 |
| chloro | CSC(C)CCl | CS[C](C)CCl + [H] | 381.5 |
| carbamoyl | CSC(C)CC(N)=O | CS[C](C)CC(N)=O + [H] | 381.6 |
| trifluoromethyl | CSC(C)CC(F)(F)F | CS[C](C)CC(F)(F)F + [H] | 382.3 |
| ethyl | CCCC(C)SC | CCC[C](C)SC + [H] | 383.3 |
| methoxycarbonyl | COC(=O)CC(C)SC | COC(=O)C[C](C)SC + [H] | 383.7 |
| isopropyl | CSC(C)CC(C)C | CS[C](C)CC(C)C + [H] | 384.1 |
| fluoro | CSC(C)CF | CS[C](C)CF + [H] | 384.9 |
| vinyl | C=CCC(C)SC | C=CC[C](C)SC + [H] | 385.0 |
| methyl | CCC(C)SC | CC[C](C)SC + [H] | 385.2 |
| methoxy | COCC(C)SC | COC[C](C)SC + [H] | 386.0 |
| aminomethyl | CSC(C)CCN | CS[C](C)CCN + [H] | 386.4 |
| hydroxymethyl | CSC(C)CCO | CS[C](C)CCO + [H] | 386.7 |
| benzyl | CSC(C)CCc1ccccc1 | CS[C](C)CCc1ccccc1 + [H] | 387.2 |
| phenyl | CSC(C)Cc1ccccc1 | CS[C](C)Cc1ccccc1 + [H] | 387.4 |
| amino | CSC(C)CN | CS[C](C)CN + [H] | 388.5 |
| ethynyl | C#CCC(C)SC | C#CC[C](C)SC + [H] | 390.0 |
| hydroxy | CSC(C)CO | CS[C](C)CO + [H] | 391.8 |